Geometry and vibrations, computed (isolated molecules, Å, at the energy minimum)

C=CCc1cccc(/C=C/N(C)C)c1, C13H17N

Frequencies (harmonic, cm-1): 25, 34, 74, 87, 102, 132, 160, 211, 231, 245, 263, 287, 308, 346, 396, 436, 464, 472, 510, 561, 562, 633, 663, 714, 777, 802, 830, 883, 896, 914, 926, 937, 946, 962, 988, 994, 1016, 1022, 1080, 1085, 1104, 1120, 1128, 1173, 1183, 1189, 1206, 1237, 1268, 1319, 1325, 1337, 1346, 1365, 1386, 1393, 1448, 1450, 1469, 1480, 1483, 1492, 1498, 1514, 1521, 1532, 1630, 1651, 1690, 1695, 2973, 2982, 3024, 3059, 3085, 3086, 3130, 3134, 3141, 3153, 3160, 3168, 3169, 3176, 3181, 3196, 3240
Zero-point energy: 168.2 kcal/mol
Entropy at 298.15 K (vibrations below 60 cm^-1 counted as 60): 500.8 J/(mol K)
Rotational constants (GHz): 1.224, 0.313, 0.275

31
C=CCc1cccc(/C=C/N(C)C)c1 C13H17N
H 2.9705 1.2849 1.3344
C 2.4377 2.2127 1.1096
H -2.0587 3.4125 1.3213
H 0.3506 3.8527 1.6845
C 0.9695 1.9301 0.9557
H 0.5629 -4.2303 0.1546
H -1.0602 -4.5695 0.7807
H -2.4064 -4.2740 -1.8242
C -0.8189 0.4391 0.2305
C -1.3274 2.6556 1.0741
C 0.0243 2.9024 1.2825
C -0.5849 -1.9796 -0.2785
H -3.0491 -3.1998 -0.5640
H 0.3979 -1.9946 0.1781
C 3.0753 2.8486 -0.0978
C -0.4789 -4.3681 -0.1273
H -0.5477 -5.2347 -0.7820
N -0.9470 -3.1913 -0.8321
H -2.4611 -2.5293 -2.0973
H 1.4013 2.9435 -1.3782
H -2.7993 1.2490 0.4000
H 2.9921 3.6020 -2.0560
C 2.4540 3.1467 -1.2373
H 4.1331 3.0691 -0.0017
H 1.2849 -0.0138 0.1388
H 2.5972 2.8661 1.9715
H -2.3136 -0.8435 -0.6779
C -1.3037 -0.8406 -0.2894
C 0.5396 0.7178 0.4266
C -2.2896 -3.3021 -1.3504
C -1.7444 1.4385 0.5513

FC(F)(F)O[C@@H]1N[C@H]1[C@@H]1CO1, C5H6F3NO2

Frequencies (harmonic, cm-1): 25, 64, 84, 131, 186, 231, 312, 404, 428, 462, 501, 585, 622, 658, 692, 784, 854, 881, 904, 955, 987, 998, 1042, 1099, 1132, 1142, 1161, 1176, 1186, 1194, 1253, 1259, 1279, 1307, 1324, 1372, 1434, 1493, 1533, 3119, 3142, 3180, 3194, 3218, 3514
Zero-point energy: 75.1 kcal/mol
Entropy at 298.15 K (vibrations below 60 cm^-1 counted as 60): 413.9 J/(mol K)
Rotational constants (GHz): 2.212, 0.691, 0.620

17
FC(F)(F)O[C@@H]1N[C@H]1[C@@H]1CO1 C5H6F3NO2
N -1.3104 -0.6014 -1.3708
O -1.9325 0.1871 0.7731
H 3.2302 0.0862 -0.6179
F -0.4912 -0.2995 2.4037
C 2.1646 0.2288 -0.5022
C -0.9753 0.2457 -0.2652
C 1.2370 -0.7334 -1.0946
C -0.1303 -0.9251 -0.5406
H 1.8421 0.7970 0.3611
H -0.6059 1.2426 -0.4573
O 1.4651 0.5317 -1.7161
H -0.2768 -1.8026 0.0740
C -1.4579 0.5248 1.9799
F -0.9354 1.7582 1.9989
H -1.0202 -0.1447 -2.2290
H 1.6473 -1.5742 -1.6425
F -2.4504 0.4789 2.8456